## Reaction thermochemistry (computed, gas phase, 298.15 K, ±3 kJ/mol)

reaction                                                                                                       type                                             heat of reaction (kJ/mol)  Gibbs energy of reaction (kJ/mol)  log10 K
CC(C)(C)c1coc(C(=O)O)n1 + methylamine, CN ⇌ CNC(=O)c1nc(C(C)(C)C)co1 + water, O                                condensation of the acid with methylamine        -45.2                      -44.1                              7.7
CC(C)(C)c1coc(C(C)(C)C)n1 + chlorine, ClCl ⇌ CC(C)(C)c1nc(C(C)(C)CCl)co1 + hydrogen chloride, Cl               chlorination of a saturated carbon               -121.2                     -118.2                             20.7
CC(C)(C)c1coc(C(F)(F)F)n1 + nitric acid, O[N+](=O)[O-] ⇌ CC(C)(C)c1nc(C(F)(F)F)oc1[N+](=O)[O-] + water, O      nitration of the aromatic ring with nitric acid  -76.4                      -68.4                              12.0
CC(C)(C)c1coc(C(N)=O)n1 + chlorine, ClCl ⇌ CC(C)(CCl)c1coc(C(N)=O)n1 + hydrogen chloride, Cl                   chlorination of a saturated carbon               -119.0                     -115.7                             20.3
CC(C)(C)c1coc(C2CC2)n1 + nitric acid, O[N+](=O)[O-] ⇌ CC(C)(C)c1nc(C2CC2)oc1[N+](=O)[O-] + water, O            nitration of the aromatic ring with nitric acid  -93.4                      -85.1                              14.9
CC(C)(C)c1coc(C=O)n1 + methane, C ⇌ ethane, CC + CC(C)c1coc(C=O)n1                                             exchange of groups with methane                  22.9                       16.6                               -2.9
CC(C)(C)c1coc(CO)n1 + methane, C ⇌ methanol, CO + Cc1nc(C(C)(C)C)co1                                           exchange of groups with methane                  15.7                       6.5                                -1.1
CC(C)(C)c1coc(Cl)n1 + nitric acid, O[N+](=O)[O-] ⇌ CC(C)(C)c1nc(Cl)oc1[N+](=O)[O-] + water, O                  nitration of the aromatic ring with nitric acid  -82.3                      -74.3                              13.0
CC(C)(C)c1coc(F)n1 + chlorine, ClCl ⇌ CC(C)(C)c1nc(F)oc1Cl + hydrogen chloride, Cl                             chlorination of the aromatic ring                -95.4                      -92.4                              16.2
CC(C)(C)c1nc(-c2ccccc2)co1 + nitric acid, O[N+](=O)[O-] ⇌ CC(C)(C)c1nc(-c2ccccc2)c([N+](=O)[O-])o1 + water, O  nitration of the aromatic ring with nitric acid  -93.6                      -87.0                              15.2
CC(C)(C)c1nc(C#N)co1 + nitric acid, O[N+](=O)[O-] ⇌ CC(C)(C)c1nc(C#N)c([N+](=O)[O-])o1 + water, O              nitration of the aromatic ring with nitric acid  -79.0                      -73.7                              12.9
CC(C)(C)c1nc(C=O)co1 + methylamine, CN ⇌ CN=Cc1coc(C(C)(C)C)n1 + water, O                                      imine formation with methylamine                 -24.2                      -19.1                              3.3